Reaction enthalpies from bond strengths, computed (gas phase, 298.15 K, bond dissociation enthalpies in kJ/mol, machine-learned potential, ±1.8 kJ/mol)

Nc1ccc(N)[nH]1 + methane, C -> methylamine, CN + Nc1ccc[nH]1; broken N-C in Nc1ccc(N)[nH]1 451.2, C-H in methane, C 438.0; formed N-C in methylamine, CN 352.4, C-H in Nc1ccc[nH]1 499.9; ΔH 889.2 - 852.3 = 36.9 kJ/mol

CC([SiH3])CO + hydrogen chloride, Cl -> OCC([SiH3])CCl + hydrogen, [H][H]; broken C-H in CC([SiH3])CO 411.5, Cl-H in hydrogen chloride, Cl 431.1; formed C-Cl in OCC([SiH3])CCl 346.9, H-H in hydrogen, [H][H] 435.4; ΔH 842.6 - 782.3 = 60.3 kJ/mol